Calculated bond lengths and angles (gas phase, atoms numbered as in the SMILES, hydrogens last)

C#COC[C@@]12N[C@@H](C(=O)NC(C)(C)C)N[C@@]1(OC)[C@](C)(Cl)CS2

bond: length (Å)
C1#C2: 1.204
C2-O3: 1.301
O3-C4: 1.442
C4-C5: 1.531
C5-N6: 1.460
N6-C7: 1.488
C7-C8: 1.534
C8=O9: 1.225
C8-N10: 1.340
N10-C11: 1.471
C11-C12: 1.525
C11-C13: 1.527
C11-C14: 1.522
C7-N15: 1.482
N15-C16: 1.434
C16-O17: 1.417
O17-C18: 1.424
C16-C19: 1.534
C19-C20: 1.523
C19-Cl21: 1.804
C19-C22: 1.565
C22-S23: 1.849
C16-C5: 1.559
S23-C5: 1.806

angle: value (degrees)
C1-C2-O3: 178.8
C2-O3-C4: 113.1
O3-C4-C5: 105.9
C4-C5-N6: 107.6
C4-C5-C16: 116.5
C4-C5-S23: 107.8
N6-C5-C16: 100.0
N6-C5-S23: 122.1
C16-C5-S23: 103.1
C5-N6-C7: 102.0
N6-C7-C8: 112.6
N6-C7-N15: 109.2
C8-C7-N15: 109.3
C7-C8-O9: 119.9

C#COC[C@@]12N[C@@H](C(=O)NC(C)(C)C)N[C@]1(OC)[C@@](C)(Cl)CS2

bond: length (Å)
C1#C2: 1.204
C2-O3: 1.300
O3-C4: 1.446
C4-C5: 1.517
C5-N6: 1.476
N6-C7: 1.451
C7-C8: 1.539
C8=O9: 1.226
C8-N10: 1.340
N10-C11: 1.468
C11-C12: 1.527
C11-C13: 1.522
C11-C14: 1.525
C7-N15: 1.459
N15-C16: 1.449
C16-O17: 1.409
O17-C18: 1.418
C16-C19: 1.551
C19-C20: 1.521
C19-Cl21: 1.798
C19-C22: 1.523
C22-S23: 1.808
C16-C5: 1.568
S23-C5: 1.823

angle: value (degrees)
C1-C2-O3: 179.1
C2-O3-C4: 113.1
O3-C4-C5: 105.9
C4-C5-N6: 110.0
C4-C5-C16: 112.4
C4-C5-S23: 109.1
N6-C5-C16: 105.2
N6-C5-S23: 112.5
C16-C5-S23: 107.7
C5-N6-C7: 106.9
N6-C7-C8: 113.2
N6-C7-N15: 105.0
C8-C7-N15: 110.7
C7-C8-O9: 119.1

C#COC[C@@]12N[C@H](C(=O)NC(C)(C)C)N[C@@]1(OC)[C@@](C)(Cl)CS2

bond: length (Å)
C1#C2: 1.203
C2-O3: 1.302
O3-C4: 1.454
C4-C5: 1.528
C5-N6: 1.453
N6-C7: 1.478
C7-C8: 1.533
C8=O9: 1.220
C8-N10: 1.349
N10-C11: 1.469
C11-C12: 1.525
C11-C13: 1.527
C11-C14: 1.523
C7-N15: 1.501
N15-C16: 1.444
C16-O17: 1.417
O17-C18: 1.425
C16-C19: 1.532
C19-C20: 1.519
C19-Cl21: 1.810
C19-C22: 1.559
C22-S23: 1.850
C16-C5: 1.548
S23-C5: 1.811

angle: value (degrees)
C1-C2-O3: 179.5
C2-O3-C4: 112.8
O3-C4-C5: 111.4
C4-C5-N6: 108.2
C4-C5-C16: 119.1
C4-C5-S23: 103.6
N6-C5-C16: 101.6
N6-C5-S23: 122.5
C16-C5-S23: 103.0
C5-N6-C7: 103.1
N6-C7-C8: 109.7
N6-C7-N15: 109.8
C8-C7-N15: 111.7
C7-C8-O9: 121.6

C#COC[C@@H]1CC[C@@H](CC)[C@@H](Sc2cocc2P(C)C)[C@H]1F

bond: length (Å)
C1#C2: 1.203
C2-O3: 1.301
O3-C4: 1.449
C4-C5: 1.512
C5-C6: 1.530
C6-C7: 1.525
C7-C8: 1.527
C8-C9: 1.525
C9-C10: 1.523
C8-C11: 1.537
C11-S12: 1.834
S12-C13: 1.749
C13:C14: 1.358
C14:O15: 1.354
O15:C16: 1.363
C16:C17: 1.359
C17-P18: 1.812
P18-C19: 1.835
P18-C20: 1.835
C11-C21: 1.522
C21-F22: 1.391
C21-C5: 1.519
C17:C13: 1.450

angle: value (degrees)
C1-C2-O3: 179.4
C2-O3-C4: 113.4
O3-C4-C5: 107.9
C4-C5-C6: 112.4
C4-C5-C21: 111.5
C6-C5-C21: 109.3
C5-C6-C7: 111.9
C6-C7-C8: 111.9
C7-C8-C9: 111.6
C7-C8-C11: 110.1
C9-C8-C11: 113.6
C8-C9-C10: 114.1
C8-C11-S12: 113.5
C8-C11-C21: 108.7

C#COC[C@@H]1CC[C@@H](CC)[C@H](Sc2cocc2P(C)C)[C@@H]1F

bond: length (Å)
C1#C2: 1.204
C2-O3: 1.301
O3-C4: 1.449
C4-C5: 1.514
C5-C6: 1.524
C6-C7: 1.524
C7-C8: 1.531
C8-C9: 1.529
C9-C10: 1.523
C8-C11: 1.533
C11-S12: 1.832
S12-C13: 1.747
C13:C14: 1.357
C14:O15: 1.355
O15:C16: 1.362
C16:C17: 1.359
C17-P18: 1.809
P18-C19: 1.838
P18-C20: 1.834
C11-C21: 1.517
C21-F22: 1.397
C21-C5: 1.519
C17:C13: 1.448

angle: value (degrees)
C1-C2-O3: 178.8
C2-O3-C4: 114.1
O3-C4-C5: 112.0
C4-C5-C6: 110.9
C4-C5-C21: 111.2
C6-C5-C21: 110.2
C5-C6-C7: 110.8
C6-C7-C8: 112.8
C7-C8-C9: 111.4
C7-C8-C11: 108.8
C9-C8-C11: 111.6
C8-C9-C10: 113.8
C8-C11-S12: 109.4
C8-C11-C21: 112.0

C#COC[C@@H]1CC[C@H](CC)[C@@H](Sc2cocc2P(C)C)[C@@H]1F

bond: length (Å)
C1#C2: 1.203
C2-O3: 1.301
O3-C4: 1.448
C4-C5: 1.517
C5-C6: 1.529
C6-C7: 1.523
C7-C8: 1.530
C8-C9: 1.530
C9-C10: 1.525
C8-C11: 1.537
C11-S12: 1.830
S12-C13: 1.749
C13:C14: 1.358
C14:O15: 1.355
O15:C16: 1.362
C16:C17: 1.359
C17-P18: 1.812
P18-C19: 1.835
P18-C20: 1.834
C11-C21: 1.524
C21-F22: 1.392
C21-C5: 1.522
C17:C13: 1.450

angle: value (degrees)
C1-C2-O3: 179.2
C2-O3-C4: 113.3
O3-C4-C5: 106.5
C4-C5-C6: 112.9
C4-C5-C21: 110.9
C6-C5-C21: 109.2
C5-C6-C7: 111.5
C6-C7-C8: 112.0
C7-C8-C9: 111.8
C7-C8-C11: 110.4
C9-C8-C11: 113.3
C8-C9-C10: 115.3
C8-C11-S12: 112.8
C8-C11-C21: 110.1